Computed bond strengths (isolated molecules, 298.15 K, ±0.02 eV):

**C1Cc2nnsc2C1**

| bond | radicals formed | bond dissociation enthalpy (eV) |
| --- | --- | --- |
| C-H | [CH]1CCc2nnsc21 + hydrogen atom, [H] | 3.695 |
| C-H | [CH]1CCc2snnc21 + hydrogen atom, [H] | 3.901 |
| C-H | [CH]1Cc2nnsc2C1 + hydrogen atom, [H] | 4.216 |

**C1Cc2nnsc2CN1**

| bond | radicals formed | bond dissociation enthalpy (eV) |
| --- | --- | --- |
| C-H | [CH]1NCCc2nnsc21 + hydrogen atom, [H] | 3.356 |
| C-H | [CH]1CNCc2snnc21 + hydrogen atom, [H] | 3.890 |
| C-H | [CH]1Cc2nnsc2CN1 + hydrogen atom, [H] | 4.043 |
| N-H | C1Cc2nnsc2C[N]1 + hydrogen atom, [H] | 4.178 |

**C1Cc2nonc2C1**

| bond | radicals formed | bond dissociation enthalpy (eV) |
| --- | --- | --- |
| C-H | [CH]1CCc2nonc21 + hydrogen atom, [H] | 3.877 |
| C-H | [CH]1Cc2nonc2C1 + hydrogen atom, [H] | 4.230 |

**C1Cc2nsnc2S1**

| bond | radicals formed | bond dissociation enthalpy (eV) |
| --- | --- | --- |
| C-H | [CH]1CSc2nsnc21 + hydrogen atom, [H] | 3.702 |
| C-H | [CH]1Cc2nsnc2S1 + hydrogen atom, [H] | 3.983 |

**C1Cc2snnc2CN1**

| bond | radicals formed | bond dissociation enthalpy (eV) |
| --- | --- | --- |
| C-H | [CH]1NCCc2snnc21 + hydrogen atom, [H] | 3.540 |
| C-H | [CH]1CNCc2nnsc21 + hydrogen atom, [H] | 3.753 |
| C-H | [CH]1Cc2snnc2CN1 + hydrogen atom, [H] | 4.014 |
| N-H | C1Cc2snnc2C[N]1 + hydrogen atom, [H] | 4.174 |